Conformers, calculated (gas phase, atoms numbered as in the SMILES, hydrogens last, ±0.1 kcal/mol)

OCC[C@@H]1S[C@H](F)OC[C@H]1O

| conformer | shape | relative energy (kcal/mol) |
| --- | --- | --- |
| 1 | H12-O1-C2-C3 97°; O1-C2-C3-C4 -55°; C2-C3-C4-S5 -54°; C9-C10-O11-H22 68°; C3 on C4 axial; F7 on C6 axial; O11 on C10 axial | 0.00 |
| 2 | H12-O1-C2-C3 -74°; O1-C2-C3-C4 -77°; C2-C3-C4-S5 -176°; C9-C10-O11-H22 65°; C3 on C4 axial; F7 on C6 axial; O11 on C10 axial | 0.62 |
| 3 | H12-O1-C2-C3 -177°; O1-C2-C3-C4 78°; C2-C3-C4-S5 75°; C9-C10-O11-H22 -160°; C3 on C4 equatorial; F7 on C6 equatorial; O11 on C10 equatorial; hydrogen bond O11-H···O1 2.01 Å | 1.26 |
| 4 | H12-O1-C2-C3 60°; O1-C2-C3-C4 51°; C2-C3-C4-S5 170°; C9-C10-O11-H22 154°; hydrogen bond O11-H···O1 1.92 Å | 1.59 |

OCC[C@@H]1SC[C@@H]2C[C@@H](B(O)O)CC[C@@H]2[C@H]1C(F)(F)F

| conformer | shape | relative energy (kcal/mol) |
| --- | --- | --- |
| 1 | H21-O1-C2-C3 -65°; O1-C2-C3-C4 -60°; C2-C3-C4-S5 -67°; C8-C9-B10-O11 -56°; C9-B10-O11-H33 180° | 0.00 |
| 2 | H21-O1-C2-C3 -70°; O1-C2-C3-C4 -169°; C2-C3-C4-S5 -59°; C8-C9-B10-O11 3°; C9-B10-O11-H33 0° | 0.88 |
| 3 | H21-O1-C2-C3 -68°; O1-C2-C3-C4 -169°; C2-C3-C4-S5 -58°; C8-C9-B10-O11 17°; C9-B10-O11-H33 178° | 1.02 |
| 4 | H21-O1-C2-C3 65°; O1-C2-C3-C4 -178°; C2-C3-C4-S5 66°; C8-C9-B10-O11 29°; C9-B10-O11-H33 177° | 1.49 |
| 5 | H21-O1-C2-C3 -67°; O1-C2-C3-C4 -60°; C2-C3-C4-S5 -67°; C8-C9-B10-O11 1°; C9-B10-O11-H33 0° | 2.68 |

OCC[C@@H]1SC[C@@H]2C[C@@H](B(O)O)CC[C@H]2[C@H]1C(F)(F)F

| conformer | shape | relative energy (kcal/mol) |
| --- | --- | --- |
| 1 | H21-O1-C2-C3 178°; O1-C2-C3-C4 170°; C2-C3-C4-S5 -177°; C8-C9-B10-O11 149°; C9-B10-O11-H33 178°; C3 on C4 axial; C8 on C7 equatorial; C14 on C15 equatorial; C17 on C16 axial; C6 on C7 equatorial; B10 on C9 axial; C16 on C15 equatorial | 0.00 |
| 2 | H21-O1-C2-C3 171°; O1-C2-C3-C4 -61°; C2-C3-C4-S5 -60°; C8-C9-B10-O11 -156°; C9-B10-O11-H33 3° | 5.61 |
| 3 | H21-O1-C2-C3 81°; O1-C2-C3-C4 -51°; C2-C3-C4-S5 -52°; C8-C9-B10-O11 -99°; C9-B10-O11-H33 -3° | 5.65 |
| 4 | H21-O1-C2-C3 -69°; O1-C2-C3-C4 -173°; C2-C3-C4-S5 -58°; C8-C9-B10-O11 80°; C9-B10-O11-H33 -178° | 7.83 |
| 5 | H21-O1-C2-C3 -65°; O1-C2-C3-C4 -173°; C2-C3-C4-S5 -59°; C8-C9-B10-O11 180°; C9-B10-O11-H33 180° | 9.08 |

OCC[C@@H]1SCN[C@@H]1C(F)(F)F

| conformer | shape | relative energy (kcal/mol) |
| --- | --- | --- |
| 1 | H13-O1-C2-C3 61°; O1-C2-C3-C4 66°; C2-C3-C4-S5 45°; N7-C8-C9-F10 -172°; hydrogen bond N7-H···O1 1.99 Å | 0.00 |
| 2 | H13-O1-C2-C3 175°; O1-C2-C3-C4 -60°; C2-C3-C4-S5 -61°; N7-C8-C9-F10 -51° | 0.22 |
| 3 | H13-O1-C2-C3 92°; O1-C2-C3-C4 -58°; C2-C3-C4-S5 -57°; N7-C8-C9-F10 -51° | 0.99 |
| 4 | H13-O1-C2-C3 -175°; O1-C2-C3-C4 -179°; C2-C3-C4-S5 -62°; N7-C8-C9-F10 70° | 1.27 |
| 5 | H13-O1-C2-C3 65°; O1-C2-C3-C4 179°; C2-C3-C4-S5 -62°; N7-C8-C9-F10 -51° | 1.39 |

OCC[C@@H]1SCN[C@H]1C(F)(F)F

| conformer | shape | relative energy (kcal/mol) |
| --- | --- | --- |
| 1 | H13-O1-C2-C3 -75°; O1-C2-C3-C4 65°; C2-C3-C4-S5 57°; N7-C8-C9-F10 -53°; hydrogen bond O1-H···N7 2.01 Å | 0.00 |
| 2 | H13-O1-C2-C3 177°; O1-C2-C3-C4 -60°; C2-C3-C4-S5 -63°; N7-C8-C9-F10 177° | 0.60 |
| 3 | H13-O1-C2-C3 63°; O1-C2-C3-C4 73°; C2-C3-C4-S5 67°; N7-C8-C9-F10 -64° | 1.31 |
| 4 | H13-O1-C2-C3 -176°; O1-C2-C3-C4 -178°; C2-C3-C4-S5 -65°; N7-C8-C9-F10 56° | 1.34 |
| 5 | H13-O1-C2-C3 -68°; O1-C2-C3-C4 -178°; C2-C3-C4-S5 -66°; N7-C8-C9-F10 -64° | 1.51 |

OCC[C@@H]1c2ccccc2S[C@H]1/C=N\c1ncsn1

| conformer | shape | relative energy (kcal/mol) |
| --- | --- | --- |
| 1 | H20-O1-C2-C3 -61°; O1-C2-C3-C4 -52°; C2-C3-C4-C5 -60°; S11-C12-C13-N14 -138°; C13-N14-C15-N16 131° | 0.00 |
| 2 | H20-O1-C2-C3 -85°; O1-C2-C3-C4 73°; C2-C3-C4-C5 56°; S11-C12-C13-N14 -135°; C13-N14-C15-N16 129° | 0.04 |
| 3 | H20-O1-C2-C3 -86°; O1-C2-C3-C4 73°; C2-C3-C4-C5 56°; S11-C12-C13-N14 -133°; C13-N14-C15-N16 -58° | 0.59 |
| 4 | H20-O1-C2-C3 33°; O1-C2-C3-C4 -71°; C2-C3-C4-C5 -95°; S11-C12-C13-N14 -147°; C13-N14-C15-N16 -60°; hydrogen bond O1-H···N16 2.13 Å | 0.75 |
| 5 | H20-O1-C2-C3 157°; O1-C2-C3-C4 -80°; C2-C3-C4-C5 175°; S11-C12-C13-N14 -108°; C13-N14-C15-N16 54° | 0.84 |